## Calculated electron affinities of radicals (isolated molecules, 298.15 K, machine-learned potential, ±0.4 kcal/mol)

| radical | anion | electron affinity (kcal/mol) |
| --- | --- | --- |
| NCCSC[O] | NCCSC[O-] | 62.6 |
| NCCSC[S] | NCCSC[S-] | 56.3 |
| [NH]CCSCc1ccccc1 | [NH-]CCSCc1ccccc1 | 28.9 |
| NCS[CH]C(N)=O | NCS[CH-]C(N)=O | 42.6 |
| [NH]C(=O)CSCN | [NH-]C(=O)CSCN | 71.7 |
| NCS[CH]C=O | NCS[CH-]C=O | 47.0 |
| NCSCC[O] | NCSCC[O-] | 57.4 |
| NCSC[S] | NCSC[S-] | 57.7 |
| [NH]c1ccc(CSCBr)cc1 | [NH-]c1ccc(CSCBr)cc1 | 45.8 |
| [NH]c1ccc(CSCC(=O)O)cc1 | [NH-]c1ccc(CSCC(=O)O)cc1 | 46.5 |
| Nc1ccc(CS[CH]C(=O)O)cc1 | Nc1ccc(CS[CH-]C(=O)O)cc1 | 47.0 |
| Nc1ccc(CSCC([O])=O)cc1 | Nc1ccc(CSCC(=O)[O-])cc1 | 82.1 |